# Calculated conformers (gas phase, atoms numbered as in the SMILES, hydrogens last, from a machine-learned potential, ±0.1 kcal/mol)

## CN[C@@]1(N)C[C@H]1NC(=O)[C@@]1(CCO)CC[C@H]1C(F)F

conformer: shape | energy above the lowest (kcal/mol)
- 1: C1-N2-C3-N4 -63°; N2-C3-N4-H24 61°; C5-C6-N7-C8 134°; C6-N7-C8-O9 1°; N7-C8-C10-C11 48° | 0.00
- 2: C1-N2-C3-N4 -67°; N2-C3-N4-H24 -58°; C5-C6-N7-C8 -123°; C6-N7-C8-O9 0°; N7-C8-C10-C11 -93° | 1.16
- 3: C1-N2-C3-N4 54°; N2-C3-N4-H24 59°; C5-C6-N7-C8 161°; C6-N7-C8-O9 5°; N7-C8-C10-C11 85° | 2.47
- 4: C1-N2-C3-N4 54°; N2-C3-N4-H24 -100°; C5-C6-N7-C8 -114°; C6-N7-C8-O9 -6°; N7-C8-C10-C11 37° | 3.38
- 5: C1-N2-C3-N4 -77°; N2-C3-N4-H24 -43°; C5-C6-N7-C8 -57°; C6-N7-C8-O9 2°; N7-C8-C10-C11 26°; hydrogen bond N7-H···O13 2.04 Å | 3.55

## C#CC/C(C)=C/c1ccc([N+](=O)[O-])cc1

- 1: C2-C3-C4-C5 178°; C4-C6-C7-C8 -43°; C9-C10-N11-O12 0° | 0.00
- 2: C2-C3-C4-C5 58°; C4-C6-C7-C8 140°; C9-C10-N11-O12 -180° | 0.37
- 3: C2-C3-C4-C5 -63°; C4-C6-C7-C8 140°; C9-C10-N11-O12 -1° | 0.40
- 4: C2-C3-C4-C5 -180°; C4-C6-C7-C8 90°; C9-C10-N11-O12 0° | 1.37

## C#CC/C(C)=C\c1ccc([N+](=O)[O-])cc1

- 1: C2-C3-C4-C5 -77°; C4-C6-C7-C8 -41°; C9-C10-N11-O12 0° | 0.00
- 2: C2-C3-C4-C5 50°; C4-C6-C7-C8 -48°; C9-C10-N11-O12 0° | 1.34

## CS(=O)(=O)c1ccc(CN)cc1

- 1: C1-S2-C5-C6 -92°; C7-C8-C9-N10 -33°; C8-C9-N10-H20 173° | 0.00
- 2: C1-S2-C5-C6 97°; C7-C8-C9-N10 -145°; C8-C9-N10-H20 69° | 0.08
- 3: C1-S2-C5-C6 90°; C7-C8-C9-N10 88°; C8-C9-N10-H20 -59° | 0.37
- 4: C1-S2-C5-C6 -90°; C7-C8-C9-N10 89°; C8-C9-N10-H20 59° | 0.47

## N#Cn1ccc(N[C@@]23N[C@@H]2CC[C@@](F)(C(F)(F)F)S3)n1

- 1: C5-C6-N7-C8 176°; C6-N7-C8-N9 -136°; C12-C13-C15-F16 -180° | 0.00
- 2: C5-C6-N7-C8 175°; C6-N7-C8-N9 -135°; C12-C13-C15-F16 179° | 0.01
- 3: C5-C6-N7-C8 -27°; C6-N7-C8-N9 79°; C12-C13-C15-F16 -169° | 0.49
- 4: C5-C6-N7-C8 -155°; C6-N7-C8-N9 -150°; C12-C13-C15-F16 -59° | 0.66
- 5: C5-C6-N7-C8 -37°; C6-N7-C8-N9 -136°; C12-C13-C15-F16 178° | 1.56

## N#Cn1ccc(N[C@@]23N[C@@H]2CC[C@](F)(C(F)(F)F)S3)n1

- 1: C5-C6-N7-C8 22°; C6-N7-C8-N9 -152°; C12-C13-C15-F16 -177° | 0.00
- 2: C5-C6-N7-C8 -26°; C6-N7-C8-N9 78°; C12-C13-C15-F16 -177° | 0.02
- 3: C5-C6-N7-C8 -158°; C6-N7-C8-N9 -145°; C12-C13-C15-F16 63° | 0.83
- 4: C5-C6-N7-C8 -24°; C6-N7-C8-N9 -135°; C12-C13-C15-F16 63° | 1.00